Proton affinities of OCCC#CCS (computed, gas phase, 298.15 K, from a machine-learned potential, ±1.8 kJ/mol):

ion formed: atom; proton affinity (kJ/mol)
[OH2+]CCC#CCS: O; 818
OCCC#CC[SH2+]: S; 813